Computed reaction enthalpies from bond strengths (isolated molecules, 298.15 K, bond dissociation enthalpies in kcal/mol, ±0.5 kcal/mol)

C=CC1CC1C=CCl + Br → ClC=CBr + C=CC1CC1
Broken: C-C in C=CC1CC1C=CCl 111.4, Br-H in Br 87.2
Formed: C-Br in ClC=CBr 79.7, C-H in C=CC1CC1 107.3
ΔH = 198.6 - 187.0 = 11.6 kcal/mol

FC(F)(F)C1CCCCC1Cc1ccccc1 + O → OC1CCCCC1C(F)(F)F + Cc1ccccc1
Broken: C-C in FC(F)(F)C1CCCCC1Cc1ccccc1 75.7, O-H in O 118.6
Formed: C-O in OC1CCCCC1C(F)(F)F 95.5, C-H in Cc1ccccc1 89.5
ΔH = 194.3 - 185.0 = 9.3 kcal/mol

CN(CO)[N+](=O)[O-] + ClCl → O=[N+]([O-])N(CO)CCl + Cl
Broken: C-H in CN(CO)[N+](=O)[O-] 94.4, Cl-Cl in ClCl 57.8
Formed: C-Cl in O=[N+]([O-])N(CO)CCl 76.5, H-Cl in Cl 103.0
ΔH = 152.2 - 179.5 = -27.3 kcal/mol

CS(=O)(=O)N1CCN(C=O)CC1 + Br → CS(=O)(=O)N1CCN(Br)CC1 + C=O
Broken: N-C in CS(=O)(=O)N1CCN(C=O)CC1 94.7, Br-H in Br 87.2
Formed: N-Br in CS(=O)(=O)N1CCN(Br)CC1 48.1, C-H in C=O 88.1
ΔH = 181.9 - 136.2 = 45.7 kcal/mol

CC(=O)OCN=CCC1CC1 + S → CC(=O)S + OCN=CCC1CC1
Broken: C-O in CC(=O)OCN=CCC1CC1 97.5, S-H in S 90.9
Formed: C-S in CC(=O)S 74.1, O-H in OCN=CCC1CC1 104.2
ΔH = 188.4 - 178.3 = 10.1 kcal/mol

C#CCNC + CCl → C#CCN(C)C + Cl
Broken: N-H in C#CCNC 96.1, C-Cl in CCl 83.6
Formed: N-C in C#CCN(C)C 80.6, H-Cl in Cl 103.0
ΔH = 179.7 - 183.6 = -3.9 kcal/mol

C=CC(OC(=O)CBr)c1ccc(Cl)cc1 + F → C=CC(OC(=O)CBr)c1ccc(F)cc1 + Cl
Broken: C-Cl in C=CC(OC(=O)CBr)c1ccc(Cl)cc1 97.0, F-H in F 136.3
Formed: C-F in C=CC(OC(=O)CBr)c1ccc(F)cc1 126.7, Cl-H in Cl 103.0
ΔH = 233.3 - 229.7 = 3.6 kcal/mol